Bonds broken and formed, calculated (isolated molecules, 298.15 K, bond dissociation enthalpies in kcal/mol, machine-learned potential, ±0.5 kcal/mol)

N#CCCC(Br)CCl + S -> SC(Br)CCl + CCC#N
Broken: C-C in N#CCCC(Br)CCl 90.3, S-H in S 90.9
Formed: C-S in SC(Br)CCl 70.7, C-H in CCC#N 102.9
ΔH = 181.2 - 173.6 = 7.6 kcal/mol